## Bond lengths and angles (calculated, isolated molecules, atoms numbered as in the SMILES, hydrogens last)

### N#C/C=C/[C@@H](O)c1ccc(C(F)(F)F)cc1

bond     length (Å)
N1#C2    1.158
C2-C3    1.430
C3=C4    1.336
C4-C5    1.497
C5-O6    1.415
C5-C7    1.515
C7:C8    1.390
C8:C9    1.391
C9:C10   1.388
C10-C11  1.501
C11-F12  1.336
C11-F13  1.341
C11-F14  1.336
C10:C15  1.393
C15:C16  1.386
C16:C7   1.395

angle        value (degrees)
N1-C2-C3     179.2
C2-C3-C4     121.4
C3-C4-C5     123.3
C4-C5-O6     108.1
C4-C5-C7     110.4
O6-C5-C7     111.9
C5-C7-C8     120.7
C5-C7-C16    119.7
C8-C7-C16    119.6
C7-C8-C9     120.4
C8-C9-C10    119.5
C9-C10-C11   119.7
C9-C10-C15   120.6
C11-C10-C15  119.7

### N#C/C=C/[C@@H](O)c1ccccc1

bond     length (Å)
N1#C2    1.158
C2-C3    1.429
C3=C4    1.336
C4-C5    1.496
C5-O6    1.417
C5-C7    1.514
C7:C8    1.396
C8:C9    1.388
C9:C10   1.393
C10:C11  1.389
C11:C12  1.393
C12:C7   1.391

angle        value (degrees)
N1-C2-C3     179.3
C2-C3-C4     121.4
C3-C4-C5     123.5
C4-C5-O6     108.1
C4-C5-C7     110.6
O6-C5-C7     112.1
C5-C7-C8     119.8
C5-C7-C12    120.6
C8-C7-C12    119.5
C7-C8-C9     120.2
C8-C9-C10    120.1
C9-C10-C11   119.9
C10-C11-C12  119.9
C11-C12-C7   120.4

### N#C/C=C\[C@@H](O)c1ccccc1

bond     length (Å)
N1#C2    1.159
C2-C3    1.430
C3=C4    1.337
C4-C5    1.498
C5-O6    1.419
C5-C7    1.514
C7:C8    1.394
C8:C9    1.390
C9:C10   1.391
C10:C11  1.391
C11:C12  1.390
C12:C7   1.394

angle        value (degrees)
N1-C2-C3     179.1
C2-C3-C4     121.9
C3-C4-C5     124.8
C4-C5-O6     105.7
C4-C5-C7     110.0
O6-C5-C7     112.7
C5-C7-C8     120.5
C5-C7-C12    119.8
C8-C7-C12    119.6
C7-C8-C9     120.1
C8-C9-C10    120.1
C9-C10-C11   119.9
C10-C11-C12  120.1
C11-C12-C7   120.2